## Isomers, computed (isolated molecules, 298.15 K)

### C7H12O3 (±0.009 eV)

isomer: enthalpy above the lowest of these (eV)
- CO[C@H]1CO[C@H](C(C)=O)C1: 0.103
- CO[C@H]1CO[C@@H](C(C)=O)C1: 0.000

### C6H11BrN2O (±0.02 eV)

- C[C@]1(/C=N/O)CC[C@@H](Br)N1: 1.918
- CN(C)[C@H]1CC(=O)N(Br)C1: 1.544
- CC(=O)NN1CC[C@H](Br)C1: 1.124
- NC[C@H]1CCN(Br)C(=O)C1: 1.059
- N[C@H](Br)C(=O)NCC1CC1: 0.883
- NCN1CC[C@H](Br)CC1=O: 0.000

### C11H18O2 (±0.02 eV)

- C=C[C@H](COC)C[C@H](C=C)[C@@H]1CO1: 3.458
- C1C[C@H]2C[C@H]3CCO[C@H]3C[C@@H]2CO1: 0.681
- CC(C)(C)[C@H]1CCC=C[C@@H]1C(=O)O: 0.000

### C11H11FN2O3 (±0.012 eV)

- CC(=O)NC/C(=N/O)c1cccc(C=O)c1F: 0.028
- CC(=O)NC/C(=N\O)c1cccc(C=O)c1F: 0.000

### C9H16O3 (±0.01 eV)

- CC(=O)O[C@H]1CCC[C@H](CO)C1: 0.016
- CC(=O)O[C@H]1CCC[C@@H](CO)C1: 0.000

### C6H13BN2O3 (±0.01 eV)

- O/N=C(\B(O)O)[C@H]1CCCCN1: 0.093
- O/N=C(/B(O)O)[C@H]1CCCCN1: 0.000

### C12H15NO2 (±0.03 eV)

- O=C(NCC1CC1)OCc1ccccc1: 0.287
- CC(=O)CC(=N)OCCc1ccccc1: 0.137
- C=CCOC(=O)NCCc1ccccc1: 0.001
- C=CCNC(=O)OCCc1ccccc1: 0.000

### C6H11NO2 (±0.008 eV)

- CC(=O)C/C=N\CCO: 0.088
- CC(=O)C/C=N/CCO: 0.000